# Isomers, computed (isolated molecules, 298.15 K, ±1.1 kJ/mol)

## C6H8ClFO

isomer: relative enthalpy (kJ/mol)
O=C1[C@H](CF)CC[C@H]1Cl: 0.0
O=C1[C@H](CF)CC[C@@H]1Cl: 1.5

## C12H13FN4O4S2

O=C(Nc1cnoc1)N[C@]1(F)CC[C@H](S(=O)(=O)c2ccsn2)C1: 0.0
O=C(Nc1cnoc1)N[C@]1(F)CC[C@@H](S(=O)(=O)c2ccsn2)C1: 5.7